## Bonds broken and formed (calculated, isolated molecules, 298.15 K, bond dissociation enthalpies in kJ/mol, ±2 kJ/mol)

COC1CC(C(=O)O)OC1=O + [H][H] → C + O=C1OC(C(=O)O)CC1O
Broken: C-O in COC1CC(C(=O)O)OC1=O 359.2, H-H in [H][H] 435.4
Formed: C-H in C 438.0, O-H in O=C1OC(C(=O)O)CC1O 456.5
ΔH = 794.6 - 894.5 = -99.9 kJ/mol